## Calculated bonds broken and formed (isolated molecules, 298.15 K, bond dissociation enthalpies in kJ/mol, ±2 kJ/mol)

O=C1OCCC1C1CO1 + [H][H] → O=C1CCCO1 + C1CO1: ΔH -17.8 kJ/mol
  broken: C-C in O=C1OCCC1C1CO1 380.6, H-H in [H][H] 435.4
  formed: C-H in O=C1CCCO1 399.0, C-H in C1CO1 434.8